Distorted molecules, calculated positions (Å), displacements from the relaxed shape (Å), forces (eV/Å, ±0.009) and work on the way back, half of force times distance (eV). Atoms in the order of the SMILES, hydrogens last

NCCOC(=S)CBr

atom  x (Å)   y (Å)   z (Å)   dx (Å)  dy (Å)  dz (Å)  Fx (eV/Å)  Fy (eV/Å)  Fz (eV/Å)  work (eV)
N1    0.308   -2.020  -1.027  -0.049  0.042   0.063   -0.207     -4.523     1.918      0.029
C2    1.116   -1.679  0.045   -0.070  -0.076  0.028   5.261      4.101      0.159      0.338
C3    0.452   -0.609  0.896   0.077   0.104   -0.024  -4.459     -2.790     -1.512     0.299
O4    0.039   0.554   0.075   -0.006  0.104   -0.063  1.808      -2.613     0.705      0.164
C5    -0.792  1.416   0.595   -0.027  0.060   -0.065  0.389      -7.323     8.705      0.508
S6    -1.380  1.225   2.273   0.001   -0.130  0.106   0.830      0.898      -3.364     0.236
C7    -0.997  2.364   -0.259  0.031   -0.089  0.068   -5.874     10.031     -4.114     0.677
Br8   -1.991  1.748   -2.025  -0.041  -0.008  -0.132  0.677      0.402      1.475      0.113
H9    0.876   -2.589  -1.599  -0.002  0.095   0.093   0.342      -1.511     -0.663     0.103
H10   0.216   -1.306  -1.592  0.148   -0.032  0.062   -1.291     4.960      -3.122     0.272
H11   2.254   -1.074  -0.349  0.165   -0.010  -0.058  -2.718     -1.381     0.766      0.240
H12   1.610   -2.520  0.528   0.108   -0.052  -0.072  -0.891     0.089      0.593      0.072
H13   0.718   -0.348  1.846   -0.213  0.047   0.044   2.073      1.191      1.998      0.149
H14   -0.532  -1.153  1.234   0.018   0.041   0.005   1.020      1.108      -0.964     -0.029
H15   -1.719  3.330   0.289   -0.053  0.119   0.185   2.115      -3.084     -2.015     0.426
H16   -0.120  2.788   -0.659  -0.025  -0.085  0.033   0.926      0.445      -0.564     0.040

Sum of the work: 3.635 eV. Energy above the relaxed shape: 3.904 eV

O=C(CCO)CC(F)F

atom  x (Å)   y (Å)   z (Å)   dx (Å)  dy (Å)  dz (Å)  Fx (eV/Å)  Fy (eV/Å)  Fz (eV/Å)  work (eV)
O1    -0.980  0.799   -0.698  -0.003  0.010   -0.038  2.685      -3.451     2.598      0.071
C2    -0.231  -0.080  -0.060  0.008   -0.103  0.017   -1.632     8.274      -2.696     0.456
C3    0.820   0.457   0.895   0.007   -0.039  0.006   0.232      -0.096     0.638      -0.005
C4    0.844   1.970   1.119   0.033   -0.034  0.060   -3.491     0.664      -3.468     0.173
O5    -0.446  2.527   1.617   -0.043  0.057   0.007   3.031      -0.671     1.257      0.080
C6    -0.371  -1.427  -0.359  0.004   0.048   -0.085  0.350      -4.902     4.826      0.322
C7    -0.790  -1.858  -1.667  -0.062  -0.045  0.030   4.713      3.074      -1.629     0.240
F8    0.353   -1.581  -2.532  0.019   -0.051  -0.033  -0.768     0.143      0.741      0.023
F9    -0.930  -3.084  -1.766  0.034   0.062   0.038   -1.227     -5.476     0.069      0.189
H10   1.838   0.117   0.638   0.055   -0.024  0.110   -0.389     0.067      -0.456     0.037
H11   0.675   -0.031  1.842   0.036   -0.032  -0.007  -0.319     -0.347     0.695      0.003
H12   1.562   2.312   1.777   -0.037  0.015   0.028   1.520      0.321      1.369      0.007
H13   1.006   2.439   0.080   -0.006  -0.042  -0.016  0.043      -0.514     1.549      0.002
H14   -1.047  2.384   0.930   0.023   0.027   0.004   -1.369     -0.379     -1.658     0.024
H15   0.561   -2.036  0.008   0.026   -0.033  0.006   -1.531     1.000      -1.012     0.039
H16   -1.162  -1.774  0.457   0.017   0.047   0.078   1.137      0.378      -1.590     0.043
H17   -1.506  -1.329  -2.126  0.084   -0.057  -0.050  -2.986     1.916      -1.235     0.149

Sum of the work: 1.852 eV. Energy above the relaxed shape: 1.858 eV

COOc1ccccc1

atom  x (Å)   y (Å)   z (Å)   dx (Å)  dy (Å)  dz (Å)  Fx (eV/Å)  Fy (eV/Å)  Fz (eV/Å)  work (eV)
C1    0.707   -0.131  2.857   0.002   -0.003  -0.031  -0.591     0.729      2.460      0.040
O2    1.574   0.199   1.844   -0.007  0.017   0.026   0.546      -0.319     -1.256     0.021
O3    1.348   -0.830  0.812   0.018   -0.013  0.000   -0.352     0.963      -0.091     0.009
C4    0.489   -0.316  -0.159  -0.006  0.007   0.005   -0.050     -1.730     -0.677     0.008
C5    0.080   -1.301  -1.117  -0.026  -0.038  -0.001  -0.352     3.410      0.458      0.060
C6    -0.737  -0.851  -2.157  -0.012  0.019   -0.003  0.065      -0.992     -0.095     0.010
C7    -1.196  0.464   -2.263  -0.024  0.018   -0.021  0.945      -0.136     1.483      0.028
C8    -0.798  1.381   -1.284  -0.024  0.015   -0.001  0.205      -0.644     -0.476     0.007
C9    0.058   0.990   -0.249  -0.007  -0.004  -0.014  0.056      0.470      0.502      0.005
H10   0.968   0.626   3.697   0.035   0.015   0.044   -0.660     -1.110     -1.392     0.050
H11   0.889   -1.127  3.263   -0.011  0.003   -0.001  0.137      -0.019     -0.117     0.001
H12   -0.360  -0.073  2.566   -0.023  -0.038  -0.011  0.493      0.261      0.085      0.011
H13   0.442   -2.272  -1.038  -0.020  0.008   -0.006  0.428      -1.531     0.036      0.011
H14   -1.021  -1.598  -2.898  0.006   -0.001  -0.004  -0.045     0.325      0.095      0.000
H15   -1.839  0.746   -3.048  -0.017  0.000   0.003   -0.557     0.290      -0.773     -0.004
H16   -1.088  2.412   -1.357  0.022   0.021   -0.012  -0.172     0.193      0.065      0.000
H17   0.384   1.702   0.506   -0.005  -0.007  0.004   -0.095     -0.159     -0.303     0.000

Sum of the work: 0.258 eV. Energy above the relaxed shape: 0.262 eV

C=CCC(=O)O/N=C/CCl

atom  x (Å)   y (Å)   z (Å)   dx (Å)  dy (Å)  dz (Å)  Fx (eV/Å)  Fy (eV/Å)  Fz (eV/Å)  work (eV)
C1    -1.253  -0.358  3.716   -0.051  -0.014  -0.120  -3.062     1.326      5.621      0.268
C2    -0.333  0.207   3.085   0.012   -0.078  0.049   4.245      4.278      -4.917     0.262
C3    0.287   -0.358  1.797   0.015   -0.010  -0.034  2.837      4.012      2.983      0.049
C4    0.058   0.499   0.612   -0.088  -0.025  0.007   2.222      0.253      -1.174     0.105
O5    0.011   1.684   0.572   0.039   -0.018  -0.014  -0.753     0.299      0.253      0.019
O6    0.255   -0.282  -0.551  -0.034  -0.014  -0.041  -0.473     1.002      0.784      0.015
N7    0.347   0.576   -1.695  0.023   0.089   0.005   -0.278     -2.317     -1.668     0.110
C8    0.294   -0.245  -2.719  -0.006  0.061   -0.025  -0.169     -0.159     2.006      0.029
C9    0.329   0.263   -4.077  -0.010  -0.035  -0.026  0.513      1.161      -0.311     0.019
Cl10  1.785   -0.340  -4.935  0.017   -0.035  0.002   -0.331     -0.016     0.048      0.002
H11   -1.463  -1.340  3.707   0.046   0.024   0.062   -0.978     -3.265     -0.678     0.083
H12   -1.651  0.176   4.630   -0.032  0.030   -0.074  0.179      -0.630     -1.218     -0.033
H13   -0.079  1.300   3.200   -0.017  -0.010  -0.037  -0.319     -1.325     0.290      -0.004
H14   1.398   -0.555  1.981   0.052   -0.058  -0.001  -1.308     0.563      -0.685     0.050
H15   -0.122  -1.209  1.621   0.033   0.120   -0.006  -2.450     -5.766     -1.101     0.383
H16   0.208   -1.336  -2.591  -0.050  0.049   -0.012  0.044      0.520      0.237      -0.010
H17   -0.557  0.056   -4.656  -0.025  0.043   -0.022  -0.096     -0.461     -0.155     0.007
H18   0.413   1.331   -3.989  0.002   -0.047  -0.007  0.175      0.527      -0.315     0.011

Sum of the work: 1.367 eV. Energy above the relaxed shape: 1.355 eV